Reaction thermochemistry, calculated (isolated molecules, 298.15 K, machine-learned potential, ±3 kJ/mol)

reaction: type | heat of reaction (kJ/mol) | Gibbs energy of reaction (kJ/mol)
- C#CCS(=O)(=O)NCS(C)(=O)=O + chlorine, ClCl = C#CCS(=O)(=O)NC(Cl)S(C)(=O)=O + hydrogen chloride, Cl: chlorination of a saturated carbon | -105.2 | -101.0
- C#CCS(=O)(=O)NCS(C)(=O)=O + hydrogen, [H][H] = C=CCS(=O)(=O)NCS(C)(=O)=O: hydrogenation of the C#C bond to C=C | -181.3 | -144.1
- C#CCS(=O)(=O)NCS(C)(=O)=O + methane, C = propyne, C#CC + CS(=O)(=O)CNS(C)(=O)=O: exchange of groups with methane | -2.0 | -7.5
- C#CCS(=O)(=O)NCS(C)(=O)=O + methane, C = acetylene, C#C + CCS(=O)(=O)NCS(C)(=O)=O: exchange of groups with methane | 13.3 | 13.8